Relaxed molecules, computed positions (Å). Atoms in the order of the SMILES, hydrogens last

**N#CCCN(C=O)CN**

N1: at (0.199, -0.974, -2.818)
C2: at (0.568, -1.257, -1.760)
C3: at (0.972, -1.595, -0.398)
C4: at (-0.015, -1.060, 0.646)
N5: at (-0.036, 0.387, 0.734)
C6: at (1.032, 0.995, 1.304)
O7: at (2.025, 0.408, 1.694)
C8: at (-1.214, 1.153, 0.322)
N9: at (-1.385, 1.404, -1.082)
H10: at (1.960, -1.187, -0.197)
H11: at (1.034, -2.680, -0.316)
H12: at (0.287, -1.463, 1.612)
H13: at (-1.024, -1.401, 0.421)
H14: at (0.916, 2.084, 1.383)
H15: at (-2.094, 0.626, 0.689)
H16: at (-1.160, 2.107, 0.843)
H17: at (-1.475, 0.551, -1.615)
H18: at (-0.592, 1.903, -1.461)

**CO/C=C\[C@H]1C[C@@H]1c1ccc([N+](=O)[O-])cc1**

C1: at (2.367, 0.816, 4.121)
O2: at (1.598, 0.336, 3.032)
C3: at (1.374, -1.008, 3.067)
C4: at (0.472, -1.614, 2.291)
C5: at (-0.448, -0.990, 1.317)
C6: at (-1.033, 0.379, 1.512)
C7: at (-0.008, 0.170, 0.431)
C8: at (-0.386, 0.189, -0.997)
C9: at (-1.653, -0.210, -1.437)
C10: at (-1.984, -0.189, -2.783)
C11: at (-1.032, 0.240, -3.695)
N12: at (-1.377, 0.271, -5.119)
O13: at (-2.498, -0.098, -5.440)
O14: at (-0.523, 0.664, -5.902)
C15: at (0.233, 0.643, -3.300)
C16: at (0.546, 0.613, -1.949)
H17: at (2.534, 1.874, 3.947)
H18: at (3.328, 0.301, 4.174)
H19: at (1.832, 0.682, 5.062)
H20: at (2.000, -1.571, 3.750)
H21: at (0.425, -2.689, 2.389)
H22: at (-1.095, -1.695, 0.814)
H23: at (-2.056, 0.536, 1.203)
H24: at (-0.714, 0.935, 2.378)
H25: at (0.978, 0.553, 0.648)
H26: at (-2.395, -0.542, -0.724)
H27: at (-2.958, -0.494, -3.131)
H28: at (0.945, 0.970, -4.040)
H29: at (1.529, 0.925, -1.624)

**CC(=N)OCCCO**

C1: at (0.878, -2.274, -1.260)
C2: at (1.286, -1.062, -0.481)
N3: at (2.448, -0.596, -0.283)
O4: at (0.201, -0.446, 0.036)
C5: at (0.457, 0.741, 0.806)
C6: at (-0.867, 1.261, 1.319)
C7: at (-1.837, 1.657, 0.217)
O8: at (-2.415, 0.544, -0.442)
H9: at (0.309, -1.972, -2.138)
H10: at (1.749, -2.838, -1.578)
H11: at (0.237, -2.907, -0.649)
H12: at (3.139, -1.183, -0.737)
H13: at (0.953, 1.470, 0.164)
H14: at (1.141, 0.491, 1.615)
H15: at (-1.337, 0.518, 1.964)
H16: at (-0.650, 2.139, 1.931)
H17: at (-2.667, 2.220, 0.639)
H18: at (-1.326, 2.309, -0.501)
H19: at (-1.701, -0.073, -0.624)

**COP(=O)(OC)O/C=C/OC(C)=O**

C1: at (-0.226, -1.757, -2.949)
O2: at (-1.382, -1.080, -2.436)
P3: at (-1.279, 0.381, -1.894)
O4: at (-2.525, 0.908, -1.371)
O5: at (-0.592, 1.139, -3.082)
C6: at (-0.386, 2.554, -2.958)
O7: at (-0.087, 0.371, -0.825)
C8: at (-0.383, 0.181, 0.511)
C9: at (0.588, -0.191, 1.332)
O10: at (0.284, -0.339, 2.670)
C11: at (1.310, -0.693, 3.491)
C12: at (0.818, -0.843, 4.896)
O13: at (2.435, -0.863, 3.111)
H14: at (0.154, -1.235, -3.823)
H15: at (0.545, -1.814, -2.184)
H16: at (-0.555, -2.754, -3.220)
H17: at (-1.327, 3.047, -2.723)
H18: at (-0.014, 2.895, -3.917)
H19: at (0.347, 2.755, -2.181)
H20: at (-1.402, 0.377, 0.811)
H21: at (1.609, -0.379, 1.041)
H22: at (0.200, -1.736, 4.961)
H23: at (0.202, 0.008, 5.172)
H24: at (1.667, -0.937, 5.564)

**CC(O)=S**

C1: at (-0.582, 0.238, -0.752)
C2: at (0.177, 0.017, 0.514)
O3: at (1.176, -0.854, 0.325)
S4: at (-0.126, 0.713, 1.952)
H5: at (0.098, 0.611, -1.516)
H6: at (-0.979, -0.714, -1.102)
H7: at (-1.389, 0.943, -0.596)
H8: at (1.626, -0.953, 1.175)

**CC(=O)N/C=C/c1cccc(N(C)C)c1**

C1: at (1.258, -1.468, 5.466)
C2: at (1.090, -1.441, 3.969)
O3: at (1.462, -2.352, 3.257)
N4: at (0.488, -0.317, 3.466)
C5: at (0.252, -0.143, 2.105)
C6: at (-0.358, 0.933, 1.595)
C7: at (-0.633, 1.160, 0.174)
C8: at (-1.502, 2.192, -0.182)
C9: at (-1.801, 2.405, -1.522)
C10: at (-1.242, 1.616, -2.516)
C11: at (-0.341, 0.589, -2.183)
N12: at (0.272, -0.172, -3.171)
C13: at (0.933, -1.395, -2.764)
C14: at (-0.360, -0.210, -4.474)
C15: at (-0.058, 0.374, -0.827)
H16: at (0.774, -2.363, 5.850)
H17: at (2.319, -1.543, 5.694)
H18: at (0.844, -0.593, 5.964)
H19: at (0.197, 0.402, 4.104)
H20: at (0.604, -0.973, 1.512)
H21: at (-0.707, 1.706, 2.273)
H22: at (-1.952, 2.808, 0.585)
H23: at (-2.485, 3.195, -1.800)
H24: at (-1.499, 1.811, -3.545)
H25: at (1.344, -1.877, -3.646)
H26: at (0.256, -2.097, -2.263)
H27: at (1.760, -1.178, -2.092)
H28: at (-1.394, -0.573, -4.433)
H29: at (-0.362, 0.777, -4.933)
H30: at (0.214, -0.868, -5.120)
H31: at (0.628, -0.408, -0.543)